Electron affinities of radicals, calculated (gas phase, 298.15 K, ±0.4 kcal/mol)

radical,anion,electron affinity (kcal/mol)
NC(=O)[CH]C(=O)F,NC(=O)[CH-]C(=O)F,73.5
[NH]C(=O)CC(=O)F,[NH-]C(=O)CC(=O)F,78.4